Conformers of O=[N+]([O-])[C@@H]1[C@@H]2CCOC[C@H]2SC[C@@H]1Cl, calculated (gas phase, atoms numbered as in the SMILES, hydrogens last, from a machine-learned potential, ±0.1 kcal/mol):

conformer: shape, ΔE (kcal/mol)
- 1: O1-N2-C4-C5 -106°; N2 on C4 axial; C6 on C5 equatorial; C9 on C10 equatorial; Cl14 on C13 equatorial; C4 on C5 equatorial; S11 on C10 equatorial, 0.00
- 2: O1-N2-C4-C5 66°, 5.71